Bonds broken and formed (calculated, isolated molecules, 298.15 K, bond dissociation enthalpies in kJ/mol, from a machine-learned potential, ±3 kJ/mol)

C=COCC(=C)c1ccc(C#N)cc1 + hydrogen fluoride (F) -> C=COCC(=C)F + benzonitrile (N#Cc1ccccc1): ΔH 56.6 kJ/mol
  broken: C-C in C=COCC(=C)c1ccc(C#N)cc1 480.8, F-H in hydrogen fluoride (F) 570.3
  formed: C-F in C=COCC(=C)F 521.1, C-H in benzonitrile (N#Cc1ccccc1) 473.4